# Reaction enthalpies from bond strengths (computed, isolated molecules, 298.15 K, bond dissociation enthalpies in kJ/mol, ±2 kJ/mol)

C=CCC1NC1CC#N + ClCl → C=CCC1(Cl)NC1CC#N + Cl; broken C-H in C=CCC1NC1CC#N 430.9, Cl-Cl in ClCl 242.0; formed C-Cl in C=CCC1(Cl)NC1CC#N 367.1, H-Cl in Cl 431.1; ΔH 672.9 - 798.2 = -125.3 kJ/mol

CC(=O)C1COC(N)C1 + CCl → CN + CC(=O)C1COC(Cl)C1; broken N-C in CC(=O)C1COC(N)C1 373.0, C-Cl in CCl 349.7; formed N-C in CN 352.4, C-Cl in CC(=O)C1COC(Cl)C1 350.9; ΔH 722.7 - 703.3 = 19.4 kJ/mol